Calculated positions (Å) and forces (meV/Å, ±9), distorted molecules. Atoms in the order of the SMILES, hydrogens last

CC(=O)C[C@H](C=O)/C=C\CO

Energy above the relaxed shape: 1432 meV

{"atoms": ["C", "C", "O", "C", "C", "C", "O", "C", "C", "C", "O", "H", "H", "H", "H", "H", "H", "H", "H", "H", "H", "H", "H"],
 "positions": [[1.441, 2.836, -0.253], [0.659, 1.57, -0.495], [0.974, 0.827, -1.458], [-0.471, 1.334, 0.387], [-0.985, -0.118, 0.389], [-2.355, -0.196, 1.137], [-2.902, 0.7, 1.675], [-0.127, -1.06, 0.984], [0.604, -2.12, 0.47], [0.585, -2.577, -0.981], [-0.118, -1.774, -2.007], [1.874, 2.763, 0.602], [0.695, 3.75, -0.209], [2.015, 3.071, -1.102], [-0.175, 1.548, 1.429], [-1.321, 1.992, 0.263], [-1.277, -0.423, -0.623], [-2.804, -1.203, 1.146], [0.132, -0.899, 2.045], [1.187, -2.711, 1.027], [1.665, -2.669, -1.313], [0.172, -3.556, -1.106], [0.364, -0.926, -1.871]],
 "forces": [[-5442.0, 1900.0, -4725.0], [1375.0, -311.0, -3195.0], [-715.0, 1254.0, 2180.0], [-903.0, -1655.0, 2046.0], [-3152.0, 1879.0, -1424.0], [1514.0, -1520.0, -1056.0], [-868.0, 1862.0, 892.0], [4326.0, -3759.0, 1688.0], [-4289.0, 3703.0, -3149.0], [781.0, 703.0, -1460.0], [1604.0, 75.0, 2143.0], [3198.0, -146.0, 5260.0], [1138.0, -1826.0, 257.0], [1256.0, -93.0, -654.0], [164.0, 122.0, -265.0], [-32.0, 417.0, -548.0], [280.0, 39.0, 1.0], [99.0, -179.0, -117.0], [-426.0, 122.0, -325.0], [2102.0, -1835.0, 2453.0], [-952.0, 98.0, 380.0], [-301.0, -684.0, 298.0], [-755.0, -167.0, -681.0]]}

C[S@](=O)[C@H]1CC[C@H]1c1ccc([N+](=O)[O-])cc1

Energy above the relaxed shape: 1083 meV

{"atoms": ["C", "S", "O", "C", "C", "C", "C", "C", "C", "C", "C", "N", "O", "O", "C", "C", "H", "H", "H", "H", "H", "H", "H", "H", "H", "H", "H", "H", "H"],
 "positions": [[-2.27, -2.031, 2.34], [-1.216, -0.778, 1.602], [-1.995, 0.489, 1.64], [-1.384, -1.217, -0.094], [-2.653, -1.057, -0.782], [-1.923, 0.111, -1.482], [-0.572, -0.56, -1.141], [0.639, 0.237, -0.755], [1.906, -0.248, -1.092], [3.059, 0.436, -0.735], [2.924, 1.623, -0.034], [4.135, 2.359, 0.348], [5.215, 1.867, 0.051], [3.993, 3.418, 0.94], [1.687, 2.14, 0.314], [0.544, 1.438, -0.049], [-3.221, -2.059, 1.812], [-2.427, -1.727, 3.372], [-1.769, -2.996, 2.307], [-1.033, -2.475, -0.024], [-3.478, -0.779, -0.13], [-2.967, -1.84, -1.469], [-2.125, 0.275, -2.537], [-2.07, 1.032, -0.927], [-0.295, -1.235, -1.952], [1.99, -1.172, -1.65], [4.041, 0.071, -0.989], [1.629, 3.067, 0.861], [-0.423, 1.819, 0.245]],
 "forces": [[-38.0, -121.0, -228.0], [-264.0, 860.0, -146.0], [-61.0, 463.0, 754.0], [2857.0, -8306.0, 1874.0], [-1822.0, 1443.0, -498.0], [-450.0, 829.0, -1286.0], [504.0, 1742.0, -705.0], [42.0, 71.0, -115.0], [-11.0, -25.0, -41.0], [-17.0, 11.0, 7.0], [33.0, -8.0, -18.0], [40.0, -7.0, 3.0], [-44.0, 19.0, 7.0], [0.0, -6.0, -3.0], [-44.0, -24.0, 5.0], [20.0, 48.0, 35.0], [-4.0, -2.0, 17.0], [48.0, 81.0, -20.0], [-6.0, -3.0, -7.0], [-780.0, 3056.0, 80.0], [-174.0, 104.0, -175.0], [313.0, -137.0, 184.0], [-47.0, 97.0, -72.0], [19.0, 11.0, 45.0], [-119.0, -212.0, 273.0], [-6.0, 15.0, 24.0], [5.0, -3.0, -1.0], [-3.0, 5.0, 3.0], [7.0, 3.0, 2.0]]}

COC(=O)C(=O)C(=O)C(F)F

Energy above the relaxed shape: 1165 meV

{"atoms": ["C", "O", "C", "O", "C", "O", "C", "O", "C", "F", "F", "H", "H", "H", "H"],
 "positions": [[1.908, 2.169, -0.064], [1.994, 0.823, 0.016], [0.516, 0.352, 0.298], [-0.459, 1.057, 0.415], [0.381, -1.159, 0.453], [1.304, -1.916, 0.551], [-1.079, -1.644, 0.553], [-1.439, -2.335, 1.463], [-2.025, -1.227, -0.578], [-2.888, -2.221, -0.83], [-1.27, -1.021, -1.691], [2.967, 2.323, -0.236], [1.319, 2.533, -0.9], [1.586, 2.659, 0.85], [-2.569, -0.313, -0.347]],
 "forces": [[1632.0, 2375.0, -457.0], [-5977.0, -4268.0, 1325.0], [2185.0, 850.0, -432.0], [1878.0, -461.0, -286.0], [427.0, 23.0, -28.0], [-74.0, 81.0, -9.0], [-71.0, -26.0, -16.0], [43.0, 19.0, -7.0], [-8.0, -4.0, -75.0], [13.0, 26.0, 29.0], [-12.0, 11.0, 48.0], [131.0, 1407.0, -122.0], [-102.0, -3.0, -113.0], [-60.0, -9.0, 149.0], [-7.0, -22.0, -7.0]]}

C=C(/C=C/c1ccc(C)cc1)SC

Energy above the relaxed shape: 9110 meV

{"atoms": ["C", "C", "C", "C", "C", "C", "C", "C", "C", "C", "C", "S", "C", "H", "H", "H", "H", "H", "H", "H", "H", "H", "H", "H", "H", "H", "H"],
 "positions": [[-1.328, -2.705, -3.075], [-1.176, -1.612, -2.816], [-0.615, -1.314, -1.264], [-0.679, -0.136, -0.765], [-0.209, 0.118, 0.51], [0.495, -0.682, 1.253], [0.972, -0.335, 2.658], [0.684, 0.93, 3.17], [1.27, 1.228, 4.712], [0.005, 1.83, 2.305], [-0.456, 1.586, 0.961], [-1.494, -0.068, -3.794], [-0.015, 0.471, -4.097], [-1.295, -3.737, -2.528], [-1.81, -3.094, -4.229], [-0.376, -2.14, -0.826], [-1.03, 0.892, -1.431], [0.731, -1.684, 0.837], [1.358, -1.162, 3.203], [0.477, 1.848, 5.147], [2.034, 1.94, 4.407], [1.494, 0.362, 5.089], [-0.251, 2.916, 2.681], [-0.883, 2.183, 0.575], [0.042, 1.354, -4.828], [0.841, -0.213, -4.475], [0.546, 0.861, -3.173]],
 "forces": [[-5131.0, -22062.0, -8591.0], [4203.0, 19720.0, 7863.0], [-3305.0, 1893.0, -7896.0], [-1172.0, 4339.0, -2925.0], [-1693.0, 7848.0, 958.0], [3033.0, -2544.0, 4746.0], [-2140.0, 370.0, -3435.0], [1023.0, -1520.0, 1187.0], [-3461.0, 5964.0, -6464.0], [-1327.0, 2812.0, -1008.0], [11941.0, -17495.0, 12711.0], [-5419.0, -3526.0, 922.0], [8832.0, 2905.0, -696.0], [469.0, 2532.0, -278.0], [1431.0, 1494.0, 3050.0], [1550.0, -4679.0, 2742.0], [820.0, -3401.0, 1787.0], [-36.0, 701.0, 690.0], [597.0, -156.0, 544.0], [283.0, -651.0, 607.0], [684.0, -429.0, 857.0], [1457.0, -4398.0, 2496.0], [693.0, -2190.0, -476.0], [-9935.0, 13485.0, -9561.0], [-631.0, -1247.0, 978.0], [-1842.0, 401.0, 94.0], [-923.0, -167.0, -905.0]]}

C1=C[C@H]2[C@@H](C=C1)[C@H]2c1ccco1

Energy above the relaxed shape: 931 meV

{"atoms": ["C", "C", "C", "C", "C", "C", "C", "C", "C", "C", "C", "O", "H", "H", "H", "H", "H", "H", "H", "H", "H", "H"],
 "positions": [[-0.743, -1.935, -0.025], [0.185, -1.882, 0.839], [1.458, -1.069, 0.601], [1.641, -0.57, -0.821], [0.617, -0.917, -1.78], [-0.587, -1.452, -1.395], [1.401, 0.399, 0.24], [0.138, 1.102, 0.478], [-0.689, 1.794, -0.372], [-1.661, 2.41, 0.44], [-1.425, 2.082, 1.726], [-0.245, 1.239, 1.785], [-1.786, -2.465, 0.127], [0.113, -2.277, 1.778], [2.312, -1.442, 1.109], [2.639, -0.517, -1.282], [0.724, -0.763, -2.832], [-1.335, -1.627, -2.159], [2.256, 0.932, 0.669], [-0.626, 1.781, -1.481], [-2.602, 2.896, 0.143], [-1.921, 2.301, 2.666]],
 "forces": [[-6128.0, -1312.0, -3649.0], [4499.0, 2470.0, 1116.0], [-1479.0, -1333.0, -298.0], [1497.0, -181.0, -1768.0], [-2500.0, -767.0, 132.0], [1708.0, 462.0, -197.0], [-139.0, 594.0, 2374.0], [-267.0, 676.0, -539.0], [871.0, -813.0, -854.0], [-1892.0, 381.0, 314.0], [1803.0, -1255.0, 456.0], [-1811.0, 1494.0, -630.0], [2348.0, 954.0, 183.0], [-270.0, -1171.0, 2226.0], [605.0, 29.0, 405.0], [-351.0, -153.0, 550.0], [527.0, 299.0, -397.0], [-43.0, -106.0, 286.0], [-160.0, -139.0, -562.0], [-7.0, 102.0, 1181.0], [864.0, -26.0, -1.0], [326.0, -205.0, -329.0]]}

FC(F)(F)Cc1cccc(CCl)c1

Energy above the relaxed shape: 903 meV

{"atoms": ["F", "C", "F", "F", "C", "C", "C", "C", "C", "C", "C", "Cl", "C", "H", "H", "H", "H", "H", "H", "H", "H"],
 "positions": [[1.019, -2.644, -1.726], [0.687, -2.9, -0.432], [1.049, -4.104, -0.102], [-0.716, -2.862, -0.543], [1.171, -1.798, 0.489], [0.687, -0.389, 0.152], [1.462, 0.438, -0.738], [1.01, 1.696, -1.061], [-0.182, 2.151, -0.616], [-0.945, 1.348, 0.195], [-2.317, 1.873, 0.694], [-2.024, 2.673, 2.452], [-0.535, 0.113, 0.567], [0.908, -2.072, 1.465], [2.289, -1.847, 0.42], [2.356, -0.01, -1.046], [1.669, 2.298, -1.637], [-0.531, 3.109, -0.819], [-2.97, 1.07, 0.899], [-2.698, 2.666, 0.146], [-1.195, -0.506, 1.279]],
 "forces": [[838.0, -450.0, 703.0], [-2807.0, 2137.0, -1986.0], [271.0, -427.0, 193.0], [1399.0, -468.0, 993.0], [1406.0, 421.0, -1318.0], [822.0, 222.0, -1598.0], [-1964.0, -1617.0, 2223.0], [1727.0, -486.0, -625.0], [-529.0, -470.0, 661.0], [-2818.0, 1738.0, 490.0], [3412.0, -593.0, 2122.0], [-332.0, -718.0, -1577.0], [-629.0, -2746.0, 2054.0], [-452.0, -371.0, 1456.0], [-889.0, 126.0, 120.0], [1302.0, -3.0, -733.0], [196.0, 583.0, -553.0], [-389.0, 1518.0, -509.0], [-869.0, -548.0, 118.0], [-768.0, 1184.0, -1006.0], [1071.0, 967.0, -1227.0]]}